**Isomers of C11H15N3O2 (computed, isolated molecules, 298.15 K, machine-learned potential, ±1.1 kJ/mol)**

isomer: enthalpy above the lowest of these (kJ/mol)
CO/C(CNC(C)=O)=N/Cc1ccncc1: 0
CO/C(CNC(C)=O)=N\Cc1ccncc1: 14